Calculated conformers of O=C(/C=C\CF)OCC(F)F (isolated molecules, atoms numbered as in the SMILES, hydrogens last, from a machine-learned potential, ±0.1 kcal/mol)

conformer: shape | energy above the lowest (kcal/mol)
- 1: O1-C2-C3-C4 0°; C3-C4-C5-F6 -179°; O1-C2-O7-C8 2°; C2-O7-C8-C9 -79°; O7-C8-C9-F10 -178° | 0.00
- 2: O1-C2-C3-C4 2°; C3-C4-C5-F6 177°; O1-C2-O7-C8 0°; C2-O7-C8-C9 -180°; O7-C8-C9-F10 -68° | 0.37
- 3: O1-C2-C3-C4 0°; C3-C4-C5-F6 180°; O1-C2-O7-C8 -4°; C2-O7-C8-C9 -103°; O7-C8-C9-F10 57° | 1.39
- 4: O1-C2-C3-C4 -172°; C3-C4-C5-F6 175°; O1-C2-O7-C8 0°; C2-O7-C8-C9 80°; O7-C8-C9-F10 59° | 1.47